Computed proton affinities (gas phase, 298.15 K, ±2 kJ/mol)

**COC(=O)CSSC**

ion formed,atom,proton affinity (kJ/mol)
COC(=[OH+])CSSC,O,846.0
COC(=O)CS[SH+]C,S,829.6
COC(=O)C[SH+]SC,S,814.2
C[OH+]C(=O)CSSC,O,790.0

**COC(=O)CSSCCN**

ion formed,atom,proton affinity (kJ/mol)
COC(=O)CSSCC[NH3+],N,976.1
COC(=O)CS[SH+]CCN,S,849.1
COC(=O)C[SH+]SCCN,S,846.1

**COC(=O)CSSCF**

ion formed,atom,proton affinity (kJ/mol)
COC(=[OH+])CSSCF,O,852.4
COC(=O)CS[SH+]CF,S,795.9
COC(=O)C[SH+]SCF,S,790.4
C[OH+]C(=O)CSSCF,O,778.5

**COC(=O)CSSCc1ccc(F)cc1**

ion formed,atom,proton affinity (kJ/mol)
COC(=[OH+])CSSCc1ccc(F)cc1,O,857.5
COC(=O)CS[SH+]Cc1ccc(F)cc1,S,839.5
COC(=O)C[SH+]SCc1ccc(F)cc1,S,821.6
C[OH+]C(=O)CSSCc1ccc(F)cc1,O,782.8

**COCCSSC**

ion formed,atom,proton affinity (kJ/mol)
C[OH+]CCSSC,O,857.6
COCCS[SH+]C,S,850.0
COCC[SH+]SC,S,837.1

**COCCSSCB(O)O**

ion formed,atom,proton affinity (kJ/mol)
C[OH+]CCSSCB(O)O,O,883.7
COCCS[SH+]CB(O)O,S,868.1
COCC[SH+]SCB(O)O,S,858.8
COCCSSCB(O)[OH2+],O,813.9

**COCCSSCOC(F)(F)F**

ion formed,atom,proton affinity (kJ/mol)
C[OH+]CCSSCOC(F)(F)F,O,847.9
COCCS[SH+]COC(F)(F)F,S,803.0
COCC[SH+]SCOC(F)(F)F,S,798.4

**COCSSC**

ion formed,atom,proton affinity (kJ/mol)
COCS[SH+]C,S,819.2
C[OH+]CSSC,O,815.3
COC[SH+]SC,S,799.8

**COCSSCC(C)(C)C**

ion formed,atom,proton affinity (kJ/mol)
COCS[SH+]CC(C)(C)C,S,842.0
C[OH+]CSSCC(C)(C)C,O,828.3
COC[SH+]SCC(C)(C)C,S,820.0

**COCSSCC1CO1**

ion formed,atom,proton affinity (kJ/mol)
C[OH+]CSSCC1CO1,O,881.6
COCSSCC1C[OH+]1,O,872.2
COCS[SH+]CC1CO1,S,822.3
COC[SH+]SCC1CO1,S,793.5

**COCSSCC=O**

ion formed,atom,proton affinity (kJ/mol)
C[OH+]CSSCC=O,O,863.2
COCSSCC=[OH+],O,850.2
COC[SH+]SCC=O,S,811.0
COCS[SH+]CC=O,S,800.7

**COCSSCCC#N**

ion formed,atom,proton affinity (kJ/mol)
C[OH+]CSSCCC#N,O,861.2
COCSSCCC#[NH+],N,804.5
COC[SH+]SCCC#N,S,800.2
COCS[SH+]CCC#N,S,789.5